**Calculated heats of reaction (isolated molecules, 298.15 K, from a machine-learned potential, ±3 kJ/mol)**

reaction: heat of reaction (kJ/mol) | Gibbs energy of reaction (kJ/mol)
CCC12CCCCC1(NC(C)=O)CCC2O + water, O -> acetic acid, CC(=O)O + CCC12CCCCC1(N)CCC2O: 5.9 | 1.3
CCC12CCCCC1(NC(C)=O)CCC2O -> CCC12CCCCC1(NC(C)=O)CCC2=O + hydrogen, [H][H]: 47.2 | 7.9
CCC12CCCCC1N2 + methane, C -> ethane, CC + CC12CCCCC1N2: 9.6 | 6.3
CCC12CCCCC1N2 + chlorine, ClCl -> CCC12CCC(Cl)CC1N2 + hydrogen chloride, Cl: -137.2 | -134.8